Computed bond strengths (isolated molecules, 298.15 K, ±0.02 eV)

CON1CCOC(SC)C1:

bond: radicals formed | bond dissociation enthalpy (eV)
- N-O: methoxy radical, C[O] + CSC1C[N]CCO1 | 2.393
- C-O: methyl radical, [CH3] + CSC1CN([O])CCO1 | 2.396
- C-S: CON1C[CH]OCC1 + C[S] | 3.108
- C-S: CON1CCOC([S])C1 + methyl radical, [CH3] | 3.213
- C-H: CON1CCO[C](SC)C1 + hydrogen atom, [H] | 4.029
- C-H: CON1[CH]C(SC)OCC1 + hydrogen atom, [H] | 4.084
- C-H: [CH2]SC1CN(OC)CCO1 + hydrogen atom, [H] | 4.092
- C-H: [CH2]ON1CCOC(SC)C1 + hydrogen atom, [H] | 4.198
- C-H: CON1[CH]COC(SC)C1 + hydrogen atom, [H] | 4.200
- C-H: CON1C[CH]OC(SC)C1 + hydrogen atom, [H] | 4.248

O=C(O)c1nc(CO)c[nH]1:

- C-O: [CH2]c1c[nH]c(C(=O)O)n1 + hydroxyl radical, [OH] | 3.597
- C-H: O=C(O)c1nc([CH]O)c[nH]1 + hydrogen atom, [H] | 3.635
- N-H: O=C(O)C1=NC(CO)=C[N]1 + hydrogen atom, [H] | 4.383
- O-H: [O]Cc1c[nH]c(C(=O)O)n1 + hydrogen atom, [H] | 4.566
- C-C: O=C(O)c1n[c]c[nH]1 + [CH2]O | 4.603
- C-O: O=[C]c1nc(CO)c[nH]1 + hydroxyl radical, [OH] | 4.854
- C-C: O=[C]O + OCc1c[nH][c]n1 | 4.875
- O-H: [O]C(=O)c1nc(CO)c[nH]1 + hydrogen atom, [H] | 4.917
- C-H: O=C(O)c1nc(CO)[c][nH]1 + hydrogen atom, [H] | 5.262

N#Cc1cccc(N)c1N:

- N-H: N#Cc1cccc([NH])c1N + hydrogen atom, [H] | 3.703
- N-H: N#Cc1cccc(N)c1[NH] + hydrogen atom, [H] | 3.736
- C-N: N#Cc1ccc[c]c1N + amino radical, [NH2] | 4.584
- C-N: N#Cc1[c]c(N)ccc1 + amino radical, [NH2] | 4.726
- C-H: N#Cc1cc[c]c(N)c1N + hydrogen atom, [H] | 4.909
- C-H: N#Cc1c[c]cc(N)c1N + hydrogen atom, [H] | 4.941
- C-H: N#Cc1[c]ccc(N)c1N + hydrogen atom, [H] | 4.984
- C-C: [C]#N + Nc1[c]cccc1N | 5.928

CC(C)c1ccc(C#N)s1:

- C-C: methyl radical, [CH3] + C[CH]c1ccc(C#N)s1 | 3.163
- C-H: C[C](C)c1ccc(C#N)s1 + hydrogen atom, [H] | 3.541
- C-H: [CH2]C(C)c1ccc(C#N)s1 + hydrogen atom, [H] | 4.424
- C-C: isopropyl radical, C[CH]C + N#Cc1cc[c]s1 | 4.655
- C-H: CC(C)c1[c]cc(C#N)s1 + hydrogen atom, [H] | 5.032
- C-H: CC(C)c1c[c]c(C#N)s1 + hydrogen atom, [H] | 5.067
- C-C: CC(C)c1cc[c]s1 + [C]#N | 5.973